# Vibrations (computed, isolated molecules, harmonic)

## Cc1ccc(/C(Cc2ccc(Cl)cc2)=N\O)cc1, C15H14ClNO

Frequencies (harmonic, cm-1): 12, 14, 19, 32, 55, 75, 126, 158, 197, 228, 264, 300, 318, 337, 361, 384, 406, 411, 414, 434, 456, 490, 516, 602, 641, 650, 660, 678, 688, 728, 757, 819, 824, 833, 841, 852, 865, 923, 962, 966, 983, 986, 995, 1010, 1036, 1040, 1064, 1095, 1119, 1120, 1134, 1189, 1196, 1206, 1226, 1245, 1299, 1306, 1320, 1326, 1341, 1349, 1391, 1418, 1438, 1439, 1478, 1497, 1500, 1531, 1553, 1616, 1623, 1647, 1663, 1694, 3039, 3055, 3106, 3111, 3129, 3170, 3175, 3178, 3179, 3188, 3211, 3212, 3213, 3838
Zero-point energy: 158.9 kcal/mol
Entropy at 298.15 K (vibrations below 60 cm^-1 counted as 60): 549.8 J/(mol K)
Rotational constants (GHz): 0.503, 0.231, 0.185

## CN(c1ccccc1)[C@@H]1CCCC[C@H]2CCC[C@@]2(NO)C1, C18H28N2O

Frequencies (harmonic, cm-1): 34, 46, 61, 68, 117, 142, 160, 178, 207, 224, 235, 240, 256, 269, 279, 300, 330, 351, 358, 417, 418, 441, 457, 459, 478, 481, 524, 562, 583, 591, 622, 630, 706, 712, 744, 775, 782, 792, 794, 812, 829, 855, 864, 875, 882, 906, 915, 933, 936, 956, 972, 984, 989, 1006, 1012, 1015, 1021, 1040, 1045, 1047, 1058, 1083, 1094, 1098, 1115, 1122, 1130, 1153, 1166, 1168, 1172, 1186, 1192, 1199, 1208, 1234, 1248, 1268, 1284, 1289, 1298, 1310, 1313, 1319, 1333, 1337, 1348, 1350, 1358, 1363, 1378, 1390, 1395, 1408, 1415, 1417, 1438, 1456, 1476, 1483, 1492, 1493, 1499, 1500, 1501, 1510, 1515, 1519, 1528, 1532, 1617, 1632, 1648, 2908, 2981, 3016, 3027, 3031, 3033, 3038, 3041, 3042, 3048, 3056, 3071, 3080, 3086, 3089, 3093, 3094, 3102, 3102, 3104, 3146, 3176, 3184, 3191, 3198, 3208, 3368, 3496
Zero-point energy: 277.0 kcal/mol
Entropy at 298.15 K (vibrations below 60 cm^-1 counted as 60): 572.2 J/(mol K)
Rotational constants (GHz): 0.678, 0.202, 0.185

## CN(c1ccccc1)[C@@H]1CCCC[C@H]2CCC[C@]2(NO)C1, C18H28N2O

Frequencies (harmonic, cm-1): 30, 34, 57, 69, 93, 116, 146, 160, 172, 195, 207, 221, 246, 266, 294, 312, 313, 325, 349, 372, 393, 417, 435, 440, 442, 460, 468, 512, 543, 557, 598, 624, 633, 672, 708, 739, 772, 788, 789, 814, 836, 839, 840, 850, 882, 900, 923, 933, 944, 962, 980, 985, 995, 1002, 1010, 1017, 1030, 1041, 1044, 1052, 1088, 1097, 1103, 1108, 1110, 1134, 1142, 1152, 1158, 1164, 1174, 1195, 1210, 1217, 1225, 1253, 1260, 1270, 1280, 1290, 1295, 1316, 1324, 1329, 1334, 1337, 1342, 1362, 1365, 1373, 1383, 1388, 1396, 1400, 1402, 1408, 1439, 1459, 1474, 1485, 1486, 1488, 1491, 1494, 1497, 1498, 1505, 1512, 1525, 1528, 1537, 1623, 1648, 2976, 3006, 3009, 3012, 3019, 3022, 3024, 3033, 3042, 3058, 3060, 3061, 3068, 3069, 3079, 3084, 3088, 3108, 3121, 3124, 3135, 3180, 3186, 3204, 3210, 3220, 3483, 3749
Zero-point energy: 276.4 kcal/mol
Entropy at 298.15 K (vibrations below 60 cm^-1 counted as 60): 587.9 J/(mol K)
Rotational constants (GHz): 0.469, 0.242, 0.197

## N#CC[C@@H](Cl)CB(O)O, C4H7BClNO2

Frequencies (harmonic, cm-1): 34, 44, 104, 147, 152, 258, 300, 348, 380, 420, 456, 492, 526, 625, 644, 705, 794, 872, 876, 956, 1002, 1010, 1040, 1125, 1180, 1217, 1252, 1296, 1346, 1385, 1398, 1438, 1463, 1478, 2301, 3035, 3075, 3076, 3122, 3129, 3846, 3892
Zero-point energy: 74.7 kcal/mol
Entropy at 298.15 K (vibrations below 60 cm^-1 counted as 60): 414.9 J/(mol K)
Rotational constants (GHz): 1.717, 0.879, 0.723